## Bond lengths and angles of CO[C@H]1CCC[C@@]2(C(=O)C3CCCCC3)CCCC[C@H]2C1, computed (isolated molecules, atoms numbered as in the SMILES, hydrogens last)

bond: length (Å)
- C1-O2: 1.407
- O2-C3: 1.425
- C3-C4: 1.523
- C4-C5: 1.525
- C5-C6: 1.530
- C6-C7: 1.534
- C7-C8: 1.535
- C8=O9: 1.215
- C8-C10: 1.525
- C10-C11: 1.534
- C11-C12: 1.524
- C12-C13: 1.524
- C13-C14: 1.524
- C14-C15: 1.525
- C7-C16: 1.549
- C16-C17: 1.526
- C17-C18: 1.522
- C18-C19: 1.523
- C19-C20: 1.530
- C20-C21: 1.535
- C21-C3: 1.530
- C20-C7: 1.550
- C15-C10: 1.532

angle: value (degrees)
- C1-O2-C3: 113.8
- O2-C3-C4: 106.0
- O2-C3-C21: 112.6
- C4-C3-C21: 115.9
- C3-C4-C5: 115.2
- C4-C5-C6: 113.9
- C5-C6-C7: 118.5
- C6-C7-C8: 109.1
- C6-C7-C16: 108.6
- C6-C7-C20: 114.6
- C8-C7-C16: 105.9
- C8-C7-C20: 109.4
- C16-C7-C20: 108.9
- C7-C8-O9: 121.5